Calculated electron affinities of radicals (isolated molecules, 298.15 K, machine-learned potential, ±1.8 kJ/mol)

radical	anion	electron affinity (kJ/mol)
O=C(O)[CH]B[SiH3]	O=C(O)[CH-]B[SiH3]	344.4